Bond lengths and angles (calculated, gas phase, atoms numbered as in the SMILES, hydrogens last)

O=CCC(=O)/N=C/CO

bond: length (Å)
O1=C2: 1.206
C2-C3: 1.509
C3-C4: 1.508
C4=O5: 1.204
C4-N6: 1.410
N6=C7: 1.270
C7-C8: 1.491
C8-O9: 1.399
C2-H10: 1.102
C3-H11: 1.092
C3-H12: 1.090
C7-H13: 1.090
C8-H14: 1.095
C8-H15: 1.095
O9-H16: 0.965

angle: value (degrees)
O1-C2-C3: 123.8
C2-C3-C4: 111.2
C3-C4-O5: 123.4
C3-C4-N6: 113.5
O5-C4-N6: 123.1
C4-N6-C7: 117.9
N6-C7-C8: 119.7
C7-C8-O9: 112.9

O=CCC(=O)/N=C\CO

bond: length (Å)
O1=C2: 1.208
C2-C3: 1.503
C3-C4: 1.514
C4=O5: 1.208
C4-N6: 1.398
N6=C7: 1.271
C7-C8: 1.504
C8-O9: 1.414
C2-H10: 1.102
C3-H11: 1.091
C3-H12: 1.092
C7-H13: 1.088
C8-H14: 1.090
C8-H15: 1.089
O9-H16: 0.962

angle: value (degrees)
O1-C2-C3: 124.9
C2-C3-C4: 114.3
C3-C4-O5: 122.5
C3-C4-N6: 113.2
O5-C4-N6: 124.0
C4-N6-C7: 121.5
N6-C7-C8: 127.4
C7-C8-O9: 109.4

O=CCC(=O)/N=C/Cl

bond: length (Å)
O1=C2: 1.206
C2-C3: 1.509
C3-C4: 1.508
C4=O5: 1.203
C4-N6: 1.412
N6=C7: 1.256
C7-Cl8: 1.719
C2-H9: 1.102
C3-H10: 1.091
C3-H11: 1.090
C7-H12: 1.085

angle: value (degrees)
O1-C2-C3: 123.6
C2-C3-C4: 111.0
C3-C4-O5: 123.7
C3-C4-N6: 113.3
O5-C4-N6: 123.0
C4-N6-C7: 117.5
N6-C7-Cl8: 120.9

O=CCC(=O)/N=C\S

bond: length (Å)
O1=C2: 1.206
C2-C3: 1.508
C3-C4: 1.509
C4=O5: 1.210
C4-N6: 1.398
N6=C7: 1.274
C7-S8: 1.740
C2-H9: 1.102
C3-H10: 1.091
C3-H11: 1.090
C7-H12: 1.086
S8-H13: 1.338

angle: value (degrees)
O1-C2-C3: 123.5
C2-C3-C4: 110.6
C3-C4-O5: 122.6
C3-C4-N6: 113.3
O5-C4-N6: 124.1
C4-N6-C7: 122.7
N6-C7-S8: 131.2

O=CCC(=O)/N=C\[N+](=O)[O-]

bond: length (Å)
O1=C2: 1.202
C2-C3: 1.518
C3-C4: 1.504
C4=O5: 1.200
C4-N6: 1.421
N6=C7: 1.244
C7-N8: 1.498
N8=O9: 1.217
N8-O10: 1.219
C2-H11: 1.100
C3-H12: 1.093
C3-H13: 1.086
C7-H14: 1.082

angle: value (degrees)
O1-C2-C3: 122.2
C2-C3-C4: 110.6
C3-C4-O5: 124.2
C3-C4-N6: 114.9
O5-C4-N6: 120.6
C4-N6-C7: 125.1
N6-C7-N8: 123.1
C7-N8-O9: 115.3
C7-N8-O10: 117.7
O9-N8-O10: 127.0